Relaxed molecules, computed positions (Å). Atoms in the order of the SMILES, hydrogens last

**C#C[C@H](C=C)OC/C=C\C(=O)OC**

25
C#C[C@H](C=C)OC/C=C\C(=O)OC
C -0.542 -0.004 -3.744
C -0.304 -0.904 -2.979
C -0.003 -1.994 -2.039
C -1.227 -2.534 -1.343
C -2.479 -2.142 -1.563
O 1.000 -1.624 -1.104
C 0.627 -0.537 -0.266
C 1.803 -0.267 0.613
C 1.883 0.649 1.584
C 0.765 1.544 1.915
O -0.311 1.562 1.363
O 1.087 2.365 2.932
C 0.045 3.269 3.310
H -0.748 0.788 -4.421
H 0.456 -2.806 -2.604
H -1.009 -3.310 -0.619
H -2.704 -1.366 -2.281
H -3.301 -2.594 -1.030
H 0.378 0.344 -0.864
H -0.259 -0.780 0.324
H 2.664 -0.895 0.419
H 2.788 0.760 2.162
H 0.447 3.850 4.131
H -0.220 3.913 2.476
H -0.838 2.718 3.626

**C=C[C@H]([S@](C)=O)[Si](C)(C)C**

26
C=C[C@H]([S@](C)=O)[Si](C)(C)C
C -1.517 -1.365 -1.873
C -1.194 -0.985 -0.635
C 0.188 -0.665 -0.182
S 0.611 -1.468 1.387
C 0.108 -3.145 0.992
O -0.361 -0.967 2.396
Si 0.416 1.226 0.020
C -1.101 1.950 0.815
C 1.931 1.557 1.054
C 0.643 1.888 -1.711
H -2.544 -1.553 -2.149
H -0.763 -1.487 -2.641
H -1.971 -0.863 0.112
H 0.935 -1.015 -0.904
H -0.957 -3.161 0.771
H 0.685 -3.500 0.139
H 0.324 -3.747 1.871
H -1.279 1.472 1.778
H -0.972 3.023 0.973
H -1.984 1.808 0.192
H 2.121 2.632 1.097
H 1.797 1.199 2.075
H 2.820 1.079 0.639
H 0.717 2.976 -1.701
H 1.551 1.496 -2.171
H -0.202 1.616 -2.344